# Computed conformers (gas phase, atoms numbered as in the SMILES, hydrogens last, ±0.4 kJ/mol)

## CCOC[C@@H](C)n1nc(OCC)c2c(Oc3cnns3)ncnc21

conformer  shape                                                                                      ΔE (kJ/mol)
1          C1-C2-O3-C4 179°; C2-O3-C4-C5 -78°; O3-C4-C5-C6 -176°; C4-C5-N7-N8 -68°; N8-C9-O10-C11 1°  0.0
2          C1-C2-O3-C4 179°; C2-O3-C4-C5 -78°; O3-C4-C5-C6 -175°; C4-C5-N7-N8 -67°; N8-C9-O10-C11 4°  2.0
3          C1-C2-O3-C4 177°; C2-O3-C4-C5 -79°; O3-C4-C5-C6 -174°; C4-C5-N7-N8 -67°; N8-C9-O10-C11 2°  15.0
4          C1-C2-O3-C4 177°; C2-O3-C4-C5 -78°; O3-C4-C5-C6 -173°; C4-C5-N7-N8 -65°; N8-C9-O10-C11 6°  17.1
5          C1-C2-O3-C4 -68°; C2-O3-C4-C5 -166°; O3-C4-C5-C6 64°; C4-C5-N7-N8 -62°; N8-C9-O10-C11 0°   23.1

## FC[C@@H]1C=C(OC(F)(F)F)C1

conformer  shape                                                ΔE (kJ/mol)
1          F1-C2-C3-C4 170°; C4-C5-O6-C7 -1°; C5-O6-C7-F8 179°  0.0
2          F1-C2-C3-C4 52°; C4-C5-O6-C7 0°; C5-O6-C7-F8 60°     3.2

## NN[C@@H]1CCC[C@@H](C#CNS(=O)(=O)c2ccccc2)C1

conformer  shape                                                                                                                 ΔE (kJ/mol)
1          H21-N1-N2-C3 -88°; N1-N2-C3-C4 -162°; C9-N10-S11-O12 177°; N10-S11-C14-C15 92°; N2 on C3 equatorial; C8 on C7 axial   0.0
2          H21-N1-N2-C3 -88°; N1-N2-C3-C4 -164°; C9-N10-S11-O12 -170°; N10-S11-C14-C15 94°; N2 on C3 equatorial; C8 on C7 axial  1.1
3          H21-N1-N2-C3 156°; N1-N2-C3-C4 -69°; C9-N10-S11-O12 175°; N10-S11-C14-C15 94°; N2 on C3 axial; C8 on C7 equatorial    10.5
4          H21-N1-N2-C3 179°; N1-N2-C3-C4 -163°; C9-N10-S11-O12 -179°; N10-S11-C14-C15 87°; N2 on C3 equatorial; C8 on C7 axial  11.3
5          H21-N1-N2-C3 153°; N1-N2-C3-C4 -178°; C9-N10-S11-O12 176°; N10-S11-C14-C15 94°; N2 on C3 axial; C8 on C7 equatorial   17.6

## NN[C@@H]1CCC[C@H](C#CNS(=O)(=O)c2ccccc2)C1

conformer  shape                                                                                                                       ΔE (kJ/mol)
1          H21-N1-N2-C3 -154°; N1-N2-C3-C4 -168°; C9-N10-S11-O12 -173°; N10-S11-C14-C15 88°; N2 on C3 equatorial; C8 on C7 equatorial  0.0
2          H21-N1-N2-C3 89°; N1-N2-C3-C4 -167°; C9-N10-S11-O12 57°; N10-S11-C14-C15 87°; N2 on C3 equatorial; C8 on C7 equatorial      0.8
3          H21-N1-N2-C3 89°; N1-N2-C3-C4 -60°; C9-N10-S11-O12 176°; N10-S11-C14-C15 -88°; N2 on C3 equatorial; C8 on C7 equatorial     3.2
4          H21-N1-N2-C3 91°; N1-N2-C3-C4 69°; C9-N10-S11-O12 56°; N10-S11-C14-C15 -92°; N2 on C3 equatorial; C8 on C7 equatorial       3.6
5          H21-N1-N2-C3 32°; N1-N2-C3-C4 -61°; C9-N10-S11-O12 -173°; N10-S11-C14-C15 88°; N2 on C3 equatorial; C8 on C7 equatorial     3.8

## O=C(OCC(F)F)OCC(F)(F)F

conformer  shape                                                                                     ΔE (kJ/mol)
1          O1-C2-O3-C4 1°; C2-O3-C4-C5 -80°; O3-C4-C5-F6 -63°; O1-C2-O8-C9 4°; C2-O8-C9-C10 100°     0.0
2          O1-C2-O3-C4 -3°; C2-O3-C4-C5 79°; O3-C4-C5-F6 61°; O1-C2-O8-C9 3°; C2-O8-C9-C10 101°      0.1
3          O1-C2-O3-C4 0°; C2-O3-C4-C5 173°; O3-C4-C5-F6 173°; O1-C2-O8-C9 3°; C2-O8-C9-C10 101°     1.4
4          O1-C2-O3-C4 -1°; C2-O3-C4-C5 179°; O3-C4-C5-F6 68°; O1-C2-O8-C9 4°; C2-O8-C9-C10 101°     2.0
5          O1-C2-O3-C4 0°; C2-O3-C4-C5 -176°; O3-C4-C5-F6 -173°; O1-C2-O8-C9 0°; C2-O8-C9-C10 -176°  2.3

## C[C@@H](Cc1ccco1)OC(=O)CC1CC1

conformer  shape                                                                                            ΔE (kJ/mol)
1          C1-C2-C3-C4 -178°; C2-C3-C4-C5 -111°; C1-C2-O9-C10 84°; C2-O9-C10-O11 -2°; O9-C10-C12-C13 -167°  0.0
2          C1-C2-C3-C4 68°; C2-C3-C4-C5 -95°; C1-C2-O9-C10 164°; C2-O9-C10-O11 -6°; O9-C10-C12-C13 -170°    0.2
3          C1-C2-C3-C4 -66°; C2-C3-C4-C5 -90°; C1-C2-O9-C10 156°; C2-O9-C10-O11 1°; O9-C10-C12-C13 -171°    0.2
4          C1-C2-C3-C4 -67°; C2-C3-C4-C5 -90°; C1-C2-O9-C10 158°; C2-O9-C10-O11 -1°; O9-C10-C12-C13 165°    0.2
5          C1-C2-C3-C4 56°; C2-C3-C4-C5 90°; C1-C2-O9-C10 159°; C2-O9-C10-O11 0°; O9-C10-C12-C13 -170°      1.1